# Calculated dissociation curves (gas phase, molecules kept rigid in the shapes that they have in contact, zero with the same shapes far apart, machine-learned potential, ±0.1 kcal/mol)

## C=CCSC#N and Cl, N···Cl

distance (Å): interaction energy (kcal/mol)
2.86: -3.0
3.06: -5.7
3.26: -6.2
3.46: -5.9
3.66: -5.2
3.96: -4.1
4.26: -3.1
4.76: -2.0
5.26: -1.3
6.26: -0.6
7.26: -0.3
9.26: -0.1

## C=C/C=N/C=C and Cl, N···H

1.35: -4.2
1.55: -9.1
1.75: -10.1
1.95: -9.5
2.15: -8.2
2.45: -6.2
2.75: -4.5
3.25: -2.6
3.75: -1.6
4.75: -0.6
5.75: -0.3
7.75: -0.1

## N#CC1=C[C@@H]1[SiH3] and O=c1cccc[nH]1, N···H

1.72: -4.7
1.92: -8.5
2.12: -9.4
2.32: -8.9
2.52: -8.0
2.82: -6.4
3.12: -5.1
3.62: -3.5
4.12: -2.4
5.12: -1.3
6.12: -0.8
8.12: -0.4

## SC=C=CCS and Fc1ccccc1, S···C

3.36: -4.2
3.56: -5.4
3.76: -5.7
3.96: -5.5
4.16: -5.1
4.46: -4.2
4.76: -3.4
5.26: -2.3
5.76: -1.5
6.76: -0.6
7.76: -0.2
9.76: 0.0

## C=C(C)Cl and Oc1ccccc1, Cl···C

3.46: -2.1
3.66: -4.6
3.86: -5.1
4.06: -4.8
4.26: -4.2
4.56: -3.2
4.86: -2.3
5.36: -1.4
5.86: -0.8
6.86: -0.3
7.86: -0.2
9.86: 0.0

## S and CSSC, S···S

3.55: -1.7
3.75: -2.9
3.95: -3.2
4.15: -3.0
4.35: -2.7
4.65: -2.1
4.95: -1.5
5.45: -0.9
5.95: -0.5
6.95: -0.2
7.95: -0.1
9.95: 0.0